**Enthalpies of homolysis (calculated, gas phase, 298.15 K, from a machine-learned potential, ±0.019 eV)**

OCCNCC(F)(F)F

bond: radicals formed | enthalpy of homolysis (eV)
C-F: OCCNC[C](F)F + [F] | 5.519
O-H: [O]CCNCC(F)(F)F + [H] | 4.634
C-O: [OH] + [CH2]CNCC(F)(F)F | 4.165
N-H: OCC[N]CC(F)(F)F + [H] | 4.157
C-H: O[CH]CNCC(F)(F)F + [H] | 4.078
C-C: [CH2]NCCO + F[C](F)F | 4.013
C-H: OC[CH]NCC(F)(F)F + [H] | 4.004
C-H: OCCN[CH]C(F)(F)F + [H] | 3.992
C-N: [CH2]CO + [NH]CC(F)(F)F | 3.745
C-N: [NH]CCO + [CH2]C(F)(F)F | 3.675
C-C: [CH2]O + [CH2]NCC(F)(F)F | 3.544

OCCNCC1CC1

C-H: OCCNCC1[CH]C1 + [H] | 4.724
C-H: OCCNC[C]1CC1 + [H] | 4.638
O-H: [O]CCNCC1CC1 + [H] | 4.634
C-O: [OH] + [CH2]CNCC1CC1 | 4.178
N-H: OCC[N]CC1CC1 + [H] | 4.106
C-H: O[CH]CNCC1CC1 + [H] | 4.057
C-H: OC[CH]NCC1CC1 + [H] | 4.022
C-H: OCCN[CH]C1CC1 + [H] | 3.987
C-C: [CH2]NCCO + [CH]1CC1 | 3.977
C-N: [CH2]CO + [NH]CC1CC1 | 3.692
C-C: [CH2]O + [CH2]NCC1CC1 | 3.515
C-N: [NH]CCO + [CH2]C1CC1 | 3.498

OCCNCF

C-F: [CH2]NCCO + [F] | 4.868
O-H: [O]CCNCF + [H] | 4.604
C-H: OCCN[CH]F + [H] | 4.329
N-H: OCC[N]CF + [H] | 4.308
C-O: [OH] + [CH2]CNCF | 4.157
C-H: OC[CH]NCF + [H] | 4.122
C-H: O[CH]CNCF + [H] | 4.085
C-N: [NH]CCO + [CH2]F | 3.987
C-N: [CH2]CO + [NH]CF | 3.812
C-C: [CH2]O + [CH2]NCF | 3.588

OCCNCO

O-H: [O]CNCCO + [H] | 4.545
O-H: [O]CCNCO + [H] | 4.483
C-O: [OH] + [CH2]CNCO | 4.178
N-H: OCC[N]CO + [H] | 4.176
C-H: O[CH]NCCO + [H] | 4.134
C-H: O[CH]CNCO + [H] | 4.075
C-H: OC[CH]NCO + [H] | 3.982
C-O: [CH2]NCCO + [OH] | 3.972
C-N: [CH2]CO + [NH]CO | 3.717
C-N: [NH]CCO + [CH2]O | 3.675
C-C: [CH2]O + [CH2]NCO | 3.498